**Computed heats of reaction (isolated molecules, 298.15 K, ±0.6 kcal/mol)**

| reaction | type | reaction enthalpy (kcal/mol) | Gibbs energy of reaction (kcal/mol) | log10 K |
| --- | --- | --- | --- | --- |
| CCC(C)(C)N + C (methane) -> CC(C)N + CCC (propane) | exchange of groups with methane | 5.1 | 3.1 | -2.3 |
| CCC(C)(C)N + ClCl (chlorine) -> CC(C)(N)CCCl + Cl (hydrogen chloride) | chlorination of a saturated carbon | -29.1 | -28.9 | 21.2 |
| CCC(C)(C)N + ClCl (chlorine) -> CCC(C)(N)CCl + Cl (hydrogen chloride) | chlorination of a saturated carbon | -29.6 | -28.9 | 21.2 |
| CCC(C)(C)N + C (methane) -> CC (ethane) + CC(C)(C)N | exchange of groups with methane | 1.8 | 0.9 | -0.7 |
| NCNC(CO)C(=O)O + C (methane) -> CCO (ethanol) + NCNCC(=O)O | exchange of groups with methane | 6.8 | 3.1 | -2.2 |
| NCNC(CO)C(=O)O -> NCNC(C=O)C(=O)O + [H][H] (hydrogen) | loss of hydrogen from the alcohol | 18.4 | 9.5 | -7.0 |
| NCNC(CO)C(=O)O + ClCl (chlorine) -> NCNC(Cl)(CO)C(=O)O + Cl (hydrogen chloride) | chlorination of a saturated carbon | -33.0 | -32.6 | 23.9 |
| NCNC(CO)C(=O)O -> NCNCCO + O=C=O (carbon dioxide) | loss of carbon dioxide | -5.1 | -16.5 | 12.1 |
| CCc1cc(CO)no1 + O[N+](=O)[O-] (nitric acid) -> CCc1onc(CO)c1[N+](=O)[O-] + O (water) | nitration of the aromatic ring with nitric acid | -27.8 | -25.3 | 18.6 |
| CCc1cc(CO)no1 -> CCc1cc(C=O)no1 + [H][H] (hydrogen) | loss of hydrogen from the alcohol | 16.9 | 8.7 | -6.3 |
| CCc1cc(CO)no1 + ClCl (chlorine) -> CC(Cl)c1cc(CO)no1 + Cl (hydrogen chloride) | chlorination of a saturated carbon | -27.6 | -27.0 | 19.8 |
| CCc1cc(CO)no1 + ClCl (chlorine) -> OCc1cc(CCCl)on1 + Cl (hydrogen chloride) | chlorination of a saturated carbon | -27.7 | -27.0 | 19.8 |